# Vibrations, calculated (isolated molecules, harmonic)

## C1=C(Oc2ccccc2)[C@H]2CC[C@@H]1C2, C13H14O

Vibrational wavenumbers, cm⁻¹: 40, 52, 81, 182, 212, 254, 330, 384, 420, 429, 478, 505, 568, 606, 630, 651, 704, 737, 772, 779, 821, 825, 839, 842, 868, 894, 899, 912, 944, 965, 970, 979, 981, 998, 1018, 1043, 1046, 1058, 1096, 1134, 1148, 1169, 1172, 1185, 1198, 1235, 1242, 1253, 1275, 1287, 1313, 1318, 1323, 1339, 1350, 1370, 1491, 1492, 1494, 1518, 1528, 1640, 1644, 1680, 3052, 3055, 3067, 3105, 3115, 3123, 3123, 3131, 3183, 3190, 3200, 3207, 3213, 3228
Zero-point energy: 149.5 kcal/mol
Entropy at 298.15 K (vibrations below 60 cm^-1 counted as 60): 430.6 J/(mol K)
Rotational constants (GHz): 1.955, 0.397, 0.380

## C1=C(c2ccccc2)[C@H]2CC[C@@H]1C2, C13H14

Vibrational wavenumbers, cm⁻¹: 50, 76, 131, 209, 258, 305, 392, 410, 427, 480, 497, 603, 626, 656, 704, 728, 766, 794, 825, 842, 850, 856, 869, 896, 928, 942, 965, 973, 978, 988, 1003, 1010, 1022, 1046, 1053, 1061, 1100, 1141, 1146, 1172, 1193, 1197, 1202, 1243, 1250, 1285, 1291, 1313, 1319, 1320, 1336, 1350, 1373, 1480, 1492, 1493, 1516, 1531, 1619, 1642, 1655, 3050, 3053, 3064, 3102, 3115, 3117, 3120, 3122, 3177, 3181, 3190, 3197, 3200, 3208
Zero-point energy: 146.9 kcal/mol
Entropy at 298.15 K (vibrations below 60 cm^-1 counted as 60): 409.8 J/(mol K)
Rotational constants (GHz): 2.197, 0.495, 0.448

## C1=C(c2ccco2)[C@H]2CC[C@@H]1C2, C11H12O

Vibrational wavenumbers, cm⁻¹: 63, 79, 130, 230, 266, 337, 424, 451, 490, 571, 605, 685, 707, 746, 790, 809, 824, 833, 845, 866, 876, 895, 898, 918, 946, 964, 971, 976, 1017, 1043, 1054, 1059, 1107, 1141, 1147, 1183, 1197, 1200, 1236, 1245, 1266, 1286, 1296, 1317, 1319, 1336, 1366, 1431, 1493, 1494, 1515, 1525, 1589, 1677, 3052, 3054, 3065, 3104, 3116, 3119, 3122, 3125, 3218, 3258, 3269, 3291
Zero-point energy: 128.0 kcal/mol
Entropy at 298.15 K (vibrations below 60 cm^-1 counted as 60): 395.9 J/(mol K)
Rotational constants (GHz): 2.577, 0.606, 0.561

## C=CC1=C[C@H]2CC[C@@H]1C2, C9H12

Vibrational wavenumbers, cm⁻¹: 93, 187, 195, 262, 414, 461, 474, 508, 595, 693, 733, 793, 824, 844, 859, 880, 896, 915, 945, 963, 971, 978, 1016, 1024, 1046, 1060, 1137, 1146, 1175, 1197, 1237, 1244, 1273, 1287, 1312, 1317, 1321, 1335, 1385, 1450, 1493, 1494, 1518, 1613, 1678, 3050, 3054, 3065, 3103, 3116, 3119, 3121, 3124, 3150, 3158, 3200, 3246
Zero-point energy: 116.9 kcal/mol
Entropy at 298.15 K (vibrations below 60 cm^-1 counted as 60): 355.4 J/(mol K)
Rotational constants (GHz): 3.316, 1.346, 1.233

## C=CCC1=C[C@H]2CC[C@@H]1C2, C10H14

Vibrational wavenumbers, cm⁻¹: 52, 70, 123, 230, 238, 336, 401, 427, 472, 554, 585, 678, 757, 791, 824, 831, 852, 886, 896, 913, 933, 940, 950, 969, 972, 980, 1022, 1045, 1059, 1101, 1138, 1146, 1169, 1198, 1223, 1235, 1245, 1280, 1287, 1308, 1316, 1319, 1328, 1336, 1374, 1455, 1475, 1492, 1493, 1517, 1668, 1692, 3019, 3048, 3052, 3063, 3070, 3098, 3113, 3115, 3118, 3121, 3140, 3152, 3195, 3234
Zero-point energy: 134.5 kcal/mol
Entropy at 298.15 K (vibrations below 60 cm^-1 counted as 60): 391.2 J/(mol K)
Rotational constants (GHz): 2.987, 0.857, 0.819

## CC(=O)CC1=C[C@H]2CC[C@@H]1C2, C10H14O

Vibrational wavenumbers, cm⁻¹: 48, 54, 84, 132, 198, 243, 299, 383, 417, 463, 503, 530, 563, 693, 719, 794, 800, 822, 847, 851, 882, 895, 905, 944, 961, 969, 977, 1018, 1042, 1046, 1060, 1132, 1146, 1151, 1170, 1197, 1226, 1243, 1252, 1282, 1286, 1302, 1314, 1317, 1336, 1371, 1392, 1470, 1478, 1485, 1493, 1496, 1519, 1664, 1772, 3040, 3048, 3050, 3055, 3067, 3101, 3110, 3112, 3115, 3120, 3120, 3124, 3162, 3194
Zero-point energy: 137.3 kcal/mol
Entropy at 298.15 K (vibrations below 60 cm^-1 counted as 60): 416.8 J/(mol K)
Rotational constants (GHz): 2.130, 0.795, 0.785